Computed conformers (gas phase, atoms numbered as in the SMILES, hydrogens last, from a machine-learned potential, ±0.4 kJ/mol)

**O=S(=O)(N[C@@H]1CCC[C@H]2CSCCCC[C@@H]2CC1)c1cccnc1**

conformer: shape | energy above the lowest (kJ/mol)
1: O1-S2-N4-C5 53°; S2-N4-C5-C6 -126°; O1-S2-C19-C20 161° | 0.00
2: O1-S2-N4-C5 50°; S2-N4-C5-C6 -134°; O1-S2-C19-C20 158° | 3.69
3: O1-S2-N4-C5 -166°; S2-N4-C5-C6 -141°; O1-S2-C19-C20 -37° | 3.70
4: O1-S2-N4-C5 26°; S2-N4-C5-C6 -85°; O1-S2-C19-C20 165° | 5.58
5: O1-S2-N4-C5 -165°; S2-N4-C5-C6 -147°; O1-S2-C19-C20 -36° | 7.63

**CNc1nnccc1C(=O)OC**

1: C1-N2-C3-N4 1°; C7-C8-C9-O10 -179°; C8-C9-O11-C12 -180°; hydrogen bond N2-H···O10 1.95 Å | 0.00
2: C1-N2-C3-N4 -1°; C7-C8-C9-O10 -1°; C8-C9-O11-C12 -180° | 11.35

**CCO[C@@H]1CCS[C@@H](C(=O)O[C@@]23CCCO[C@@H]2[C@H](C#N)CC3)CC1**

1: C1-C2-O3-C4 -84°; C2-O3-C4-C5 -88°; S7-C8-C9-O10 121°; C8-C9-O11-C12 170°; C9-O11-C12-C13 68°; O11 on C12 equatorial; C22 on C12 axial; C18 on C17 equatorial | 0.00
2: C1-C2-O3-C4 179°; C2-O3-C4-C5 -83°; S7-C8-C9-O10 -82°; C8-C9-O11-C12 -170°; C9-O11-C12-C13 -67°; O11 on C12 equatorial; C22 on C12 axial; C18 on C17 equatorial | 6.33
3: C1-C2-O3-C4 -73°; C2-O3-C4-C5 -130°; S7-C8-C9-O10 31°; C8-C9-O11-C12 -176°; C9-O11-C12-C13 62°; O11 on C12 equatorial; C22 on C12 axial; C18 on C17 equatorial | 6.50
4: C1-C2-O3-C4 -178°; C2-O3-C4-C5 -151°; S7-C8-C9-O10 90°; C8-C9-O11-C12 170°; C9-O11-C12-C13 68° | 7.77
5: C1-C2-O3-C4 -84°; C2-O3-C4-C5 -88°; S7-C8-C9-O10 64°; C8-C9-O11-C12 -180°; C9-O11-C12-C13 -64°; O11 on C12 equatorial; C22 on C12 axial; C18 on C17 equatorial | 15.08

**CCO[C@@H]1CCS[C@@H](C(=O)O[C@]23CCCO[C@@H]2[C@@H](C#N)CC3)CC1**

1: C1-C2-O3-C4 -83°; C2-O3-C4-C5 -86°; S7-C8-C9-O10 89°; C8-C9-O11-C12 173°; C9-O11-C12-C13 -65°; O11 on C12 axial; C22 on C12 equatorial; C18 on C17 equatorial | 0.00
2: C1-C2-O3-C4 172°; C2-O3-C4-C5 -167°; S7-C8-C9-O10 -110°; C8-C9-O11-C12 -174°; C9-O11-C12-C13 -70°; O11 on C12 axial; C22 on C12 equatorial; C18 on C17 equatorial | 5.95
3: C1-C2-O3-C4 -83°; C2-O3-C4-C5 -85°; S7-C8-C9-O10 110°; C8-C9-O11-C12 177°; C9-O11-C12-C13 -66°; O11 on C12 axial; C22 on C12 equatorial; C18 on C17 equatorial | 11.23
4: C1-C2-O3-C4 -109°; C2-O3-C4-C5 -165°; S7-C8-C9-O10 -109°; C8-C9-O11-C12 -174°; C9-O11-C12-C13 -70°; O11 on C12 axial; C22 on C12 equatorial; C18 on C17 equatorial | 13.57
5: C1-C2-O3-C4 -83°; C2-O3-C4-C5 -85°; S7-C8-C9-O10 24°; C8-C9-O11-C12 -178°; C9-O11-C12-C13 -68°; O11 on C12 axial; C22 on C12 equatorial; C18 on C17 equatorial | 15.56